Computed conformers (isolated molecules, atoms numbered as in the SMILES, hydrogens last, from a machine-learned potential, ±0.4 kJ/mol):

OCc1cc(Oc2ccccc2)[nH]n1:

conformer: shape | relative energy (kJ/mol)
1: H15-O1-C2-C3 4°; O1-C2-C3-C4 177°; C4-C5-O6-C7 17°; C5-O6-C7-C8 61°; hydrogen bond O1-H···N14 2.06 Å | 0.0
2: H15-O1-C2-C3 -15°; O1-C2-C3-C4 -171°; C4-C5-O6-C7 81°; C5-O6-C7-C8 -172°; hydrogen bond O1-H···N14 2.09 Å | 1.0
3: H15-O1-C2-C3 2°; O1-C2-C3-C4 -180°; C4-C5-O6-C7 -96°; C5-O6-C7-C8 -175°; hydrogen bond O1-H···N14 2.06 Å | 1.1
4: H15-O1-C2-C3 -56°; O1-C2-C3-C4 -61°; C4-C5-O6-C7 -6°; C5-O6-C7-C8 102° | 2.2

Oc1cc(-c2ccccc2)n[nH]1:

1: H13-O1-C2-C3 -2°; C3-C4-C5-C6 1° | 0.0
2: H13-O1-C2-C3 179°; C3-C4-C5-C6 -179° | 11.6

Oc1cc(-c2ccncc2)n[nH]1:

1: H13-O1-C2-C3 -1°; C3-C4-C5-C6 -179° | 0.0
2: H13-O1-C2-C3 -178°; C3-C4-C5-C6 0° | 11.7

19
Oc1cc(-c2ccncc2)n[nH]1 conformer 1, 0.0 kJ/mol
O -4.1387 -0.4180 0.2519
C -2.8147 -0.2092 0.3833
C -1.7348 -0.3646 -0.4498
C -0.6336 0.0442 0.3460
C 0.7822 0.0859 -0.0291
C 1.7577 0.4980 0.8784
C 3.0840 0.5184 0.4747
N 3.5037 0.1645 -0.7450
C 2.5626 -0.2274 -1.6058
C 1.2083 -0.2837 -1.3022
N -1.0152 0.4167 1.5635
N -2.3557 0.2518 1.5602
H -4.3152 -0.7350 -0.6357
H -1.7406 -0.7172 -1.4648
H 1.4777 0.7944 1.8780
H 3.8547 0.8348 1.1655
H 2.9082 -0.5123 -2.5914
H 0.5050 -0.6119 -2.0540
H -2.8956 0.4705 2.3764

19
Oc1cc(-c2ccncc2)n[nH]1 conformer 2, 11.7 kJ/mol
O -1.0888 -0.5397 3.9435
C -0.5136 -0.2091 2.7711
C -0.9037 -0.5514 1.5035
C 0.0617 0.0644 0.6692
C 0.1376 0.0406 -0.7944
C -0.7978 -0.6496 -1.5609
C -0.6830 -0.6310 -2.9454
N 0.2799 0.0155 -3.6053
C 1.1744 0.6730 -2.8593
C 1.1504 0.7167 -1.4738
N 0.9723 0.7320 1.3716
N 0.5991 0.5497 2.6594
H -0.6243 -0.1294 4.6756
H -1.7535 -1.1505 1.2368
H -1.6084 -1.1939 -1.0978
H -1.4023 -1.1611 -3.5562
H 1.9515 1.1946 -3.4029
H 1.8996 1.2659 -0.9238
H 1.1489 0.9635 3.3890

Oc1cc(Br)[nH]n1:

1: H8-O1-C2-C3 180° | 0.0
2: H8-O1-C2-C3 -1° | 13.3

10
Oc1cc(Br)[nH]n1 conformer 1, 0.0 kJ/mol
O 0.0439 -0.8938 -2.1256
C -0.0375 -0.3257 -0.9089
C 0.7532 -0.6760 0.2034
C 0.2960 0.1744 1.1813
Br 0.8106 0.3630 2.9558
N -0.6753 0.9387 0.6512
N -0.8976 0.6435 -0.6540
H -0.6111 -0.4637 -2.6840
H 1.5214 -1.4210 0.2781
H -1.2035 1.6607 1.1026

10
Oc1cc(Br)[nH]n1 conformer 2, 13.3 kJ/mol
O -0.5532 1.5482 -1.6507
C -0.1555 0.5865 -0.7918
C -0.4847 0.4339 0.5739
C 0.1986 -0.7048 0.9296
Br 0.3022 -1.5966 2.5557
N 0.8560 -1.1445 -0.1557
N 0.6492 -0.3584 -1.2392
H -1.1373 2.1510 -1.1884
H -1.1109 1.0432 1.1986
H 1.4356 -1.9586 -0.2319

Oc1cc(C(F)(F)F)[nH]n1:

1: H11-O1-C2-C3 -180°; C3-C4-C5-F6 61° | 0.0
2: H11-O1-C2-C3 -1°; C3-C4-C5-F6 179° | 13.1

13
Oc1cc(C(F)(F)F)[nH]n1 conformer 1, 0.0 kJ/mol
O -1.5690 1.1257 2.2651
C -0.8872 0.7933 1.1559
C -0.2719 -0.4498 0.9231
C 0.2822 -0.2950 -0.3261
C 1.0703 -1.2377 -1.1664
F 0.3797 -2.3387 -1.4653
F 2.1917 -1.6308 -0.5613
F 1.4166 -0.6507 -2.3212
N -0.0094 0.9492 -0.7511
N -0.7321 1.6412 0.1514
H -1.8810 2.0288 2.1530
H -0.2418 -1.3111 1.5631
H 0.2519 1.3756 -1.6202

13
Oc1cc(C(F)(F)F)[nH]n1 conformer 2, 13.1 kJ/mol
O 1.5002 -0.8062 -2.4861
C 1.0141 -0.3822 -1.3025
C -0.3123 -0.4177 -0.8251
C -0.2130 0.1456 0.4268
C -1.2486 0.4123 1.4611
F -0.6908 0.9698 2.5444
F -1.8647 -0.7044 1.8526
F -2.1935 1.2448 1.0200
N 1.0788 0.4674 0.6186
N 1.8559 0.1509 -0.4327
H 0.7828 -1.1813 -2.9988
H -1.1967 -0.7916 -1.3080
H 1.4878 0.8926 1.4298

Oc1cc([C@@H]2CO2)[nH]n1:

1: H10-O1-C2-C3 -179°; C3-C4-C5-C6 -121° | 0.0
2: H10-O1-C2-C3 179°; C3-C4-C5-C6 46° | 8.6
3: H10-O1-C2-C3 0°; C3-C4-C5-C6 -119° | 14.1
4: H10-O1-C2-C3 1°; C3-C4-C5-C6 48° | 21.3

15
Oc1cc([C@@H]2CO2)[nH]n1 conformer 1, 0.0 kJ/mol
O 2.1812 -0.2899 -2.6460
C 1.3688 -0.3732 -1.5742
C 0.2093 0.3994 -1.3700
C -0.2608 -0.0420 -0.1514
C -1.4176 0.3575 0.6671
C -1.2368 0.8654 2.0307
O -1.6620 -0.4814 1.7988
N 0.5941 -0.9888 0.2816
N 1.6048 -1.2217 -0.5902
H 2.8765 -0.9431 -2.5236
H -0.2028 1.1576 -2.0093
H -2.3044 0.6558 0.1224
H -0.2302 0.9659 2.4151
H -1.9903 1.5112 2.4614
H 0.4703 -1.5729 1.0876

15
Oc1cc([C@@H]2CO2)[nH]n1 conformer 2, 8.6 kJ/mol
O 3.1974 0.0588 0.9320
C 2.0418 0.0138 0.2411
C 0.7702 -0.2179 0.7970
C -0.0733 -0.1748 -0.2917
C -1.5344 -0.3194 -0.3898
C -2.4301 0.3804 0.5366
O -2.1623 -1.0144 0.6832
N 0.6980 0.0612 -1.3748
N 2.0122 0.1868 -1.0684
H 3.9015 0.2162 0.2962
H 0.5124 -0.4140 1.8207
H -1.9163 -0.5724 -1.3735
H -3.4370 0.6232 0.2230
H -1.9894 1.0113 1.2974
H 0.4095 0.1610 -2.3290

15
Oc1cc([C@@H]2CO2)[nH]n1 conformer 3, 14.1 kJ/mol
O -1.0593 -3.2846 0.3604
C -0.5396 -2.0736 0.0594
C -0.2468 -0.9990 0.9282
C 0.2506 -0.0264 0.0862
C 0.7145 1.3504 0.3245
C 0.0575 2.4884 -0.3269
O 1.3042 1.9820 -0.8140
N 0.2240 -0.5419 -1.1556
N -0.2495 -1.8087 -1.1996
H -1.2205 -3.3202 1.3040
H -0.3844 -0.9399 1.9931
H 1.2325 1.5233 1.2593
H -0.7931 2.2947 -0.9672
H 0.1128 3.4674 0.1297
H 0.5972 -0.1119 -1.9815

15
Oc1cc([C@@H]2CO2)[nH]n1 conformer 4, 21.3 kJ/mol
O -1.1990 2.9450 -1.1560
C -0.4848 1.9696 -0.5528
C -0.8447 0.6230 -0.3306
C 0.2472 0.0952 0.3239
C 0.5144 -1.2660 0.8139
C 0.2821 -2.4377 -0.0371
O -0.6327 -2.0894 1.0031
N 1.1401 1.0979 0.4491
N 0.7140 2.2654 -0.0877
H -2.0471 2.5830 -1.4155
H -1.7606 0.1156 -0.5740
H 1.2600 -1.3459 1.5982
H -0.0870 -2.2775 -1.0416
H 0.8494 -3.3428 0.1366
H 2.0485 1.0646 0.8707